**Electron affinities of radicals (calculated, isolated molecules, 298.15 K, ±2 kJ/mol)**

| radical | anion | electron affinity (kJ/mol) |
| --- | --- | --- |
| [CH2]S(=O)(=O)c1ccc2c(F)c[nH]c2c1 | [CH2-]S(=O)(=O)c1ccc2c(F)c[nH]c2c1 | 229 |
| CS(=O)(=O)c1ccc2c(c1)[N]C=C2F | CS(=O)(=O)c1ccc2c(F)c[n-]c2c1 | 301 |
| [CH2]C(=O)N1CCN(SC)CC1 | [CH2-]C(=O)N1CCN(SC)CC1 | 174 |
| [O]Cc1ccc(CO)c([N+](=O)[O-])c1 | O=[N+]([O-])c1cc(C[O-])ccc1CO | 261 |
| [O]Cc1ccc(CO)cc1[N+](=O)[O-] | O=[N+]([O-])c1cc(CO)ccc1C[O-] | 251 |
| [O]C1CCCCC1c1ccccc1 | [O-]C1CCCCC1c1ccccc1 | 219 |
| [NH]C(=O)C1CCN([N+](=O)[O-])CC1 | [NH-]C(=O)C1CCN([N+](=O)[O-])CC1 | 330 |
| NC(=O)[C]1CCN([N+](=O)[O-])CC1 | NC(=O)[C-]1CCN([N+](=O)[O-])CC1 | 182 |
| Cc1cc(C[O])cs1 | Cc1cc(C[O-])cs1 | 203 |
| [C]#CN1CCOC(C=O)C1 | [C-]#CN1CCOC(C=O)C1 | 228 |
| C#CN1CCO[C](C=O)C1 | C#CN1CCO[C-](C=O)C1 | 168 |
| CC[CH]C(=O)N(C)CC(=O)OC | CC[CH-]C(=O)N(C)CC(=O)OC | 158 |
| CCCC(=O)N(C)[CH]C(=O)OC | CCCC(=O)N(C)[CH-]C(=O)OC | 194 |
| CC(C)(C)c1cncc([NH])c1 | CC(C)(C)c1cncc([NH-])c1 | 179 |